## Geometry, calculated (isolated molecules, Å, at the energy minimum)

22
C9H11NS
C 1.579 -1.113 -2.308
C -1.605 -0.142 1.058
C 0.282 1.326 1.101
C -1.798 2.015 2.349
C 1.001 0.434 0.319
N 2.799 -1.035 -2.653
H -2.869 1.937 2.172
H -2.624 -0.376 1.339
H 0.622 -2.617 -1.152
H 2.017 0.668 0.025
H 2.144 -1.998 -0.499
C 1.207 -1.713 -0.976
C 0.425 -0.765 -0.104
H -0.706 -0.588 -2.426
H 0.744 2.253 1.416
H -1.349 -1.967 -0.043
C -0.885 -1.041 0.275
H -1.620 1.812 3.405
H 2.909 -0.607 -3.571
H -1.493 3.042 2.154
C -1.033 1.053 1.483
S 0.252 -0.578 -3.362

Structure: Cc1ccc(CC(=N)S)cc1